Enthalpies of isomers, computed (gas phase, 298.15 K)

C12H8N6O5S (±0.3 kcal/mol):

isomer: ΔH relative to the lowest isomer listed (kcal/mol)
NS(=O)(=O)c1cc2cc([N+](=O)[O-])ccc2cc1/N=N/c1cnon1: 0.0
NS(=O)(=O)c1cc2cc([N+](=O)[O-])ccc2cc1/N=N\c1cnon1: 7.6

C16H16N2O (±0.8 kcal/mol):

O=C(Nc1ccccc1)[C@H]1Cc2ccccc2CN1: 0.0
O=C(c1cccnc1)[C@H]1CCc2cccnc2CC1: 13.9
O=C(Cc1ccccc1)[C@H]1CCCc2ccnnc21: 28.2

C9H18BNO3 (±0.2 kcal/mol):

N[C@H]1CCC[C@H]2COC[C@H](B(O)O)[C@@H]21: 0.0
N[C@H]1CCC[C@H]2COC[C@@H](B(O)O)[C@@H]21: 1.7
N[C@H]1CCC[C@H]2COC[C@H](B(O)O)[C@H]21: 3.6
N[C@H]1CCC[C@H]2COC[C@@H](B(O)O)[C@H]21: 5.6

C14H28N2O2 (±0.3 kcal/mol):

CCO[C@H]1C[C@H](C)[C@]2(C)[C@H]1[C@@H](NO)C[C@@H]2N(C)C: 0.0
CCO[C@H]1C[C@@H](C)[C@]2(C)[C@H]1[C@@H](NO)C[C@@H]2N(C)C: 4.0
CCO[C@H]1C[C@H](C)[C@]2(C)[C@@H]1[C@H](NO)C[C@H]2N(C)C: 7.2
CCO[C@H]1C[C@H](C)[C@@]2(C)[C@H]1[C@H](NO)C[C@@H]2N(C)C: 7.2